# Conformers, calculated (isolated molecules, atoms numbered as in the SMILES, hydrogens last, ±0.4 kJ/mol)

## COCOC(=O)/C=C\S(C)(=O)=O

conformer	shape	relative energy (kJ/mol)
1	C1-O2-C3-O4 76°; O2-C3-O4-C5 -102°; C3-O4-C5-O6 -3°; O4-C5-C7-C8 -133°; C7-C8-S9-C10 -82°	0.00
2	C1-O2-C3-O4 72°; O2-C3-O4-C5 -156°; C3-O4-C5-O6 -10°; O4-C5-C7-C8 -110°; C7-C8-S9-C10 -85°	1.62
3	C1-O2-C3-O4 -82°; O2-C3-O4-C5 167°; C3-O4-C5-O6 4°; O4-C5-C7-C8 50°; C7-C8-S9-C10 -87°	4.37

## COCOC(=O)/C=C\c1ccc(F)cc1

conformer	shape	relative energy (kJ/mol)
1	C1-O2-C3-O4 -75°; O2-C3-O4-C5 102°; C3-O4-C5-O6 0°; O4-C5-C7-C8 177°; C7-C8-C9-C10 -176°	0.00
2	C1-O2-C3-O4 68°; O2-C3-O4-C5 84°; C3-O4-C5-O6 4°; O4-C5-C7-C8 178°; C7-C8-C9-C10 178°	0.15
3	C1-O2-C3-O4 71°; O2-C3-O4-C5 178°; C3-O4-C5-O6 0°; O4-C5-C7-C8 -176°; C7-C8-C9-C10 -4°	1.79
4	C1-O2-C3-O4 -68°; O2-C3-O4-C5 -178°; C3-O4-C5-O6 5°; O4-C5-C7-C8 45°; C7-C8-C9-C10 -136°	2.42
5	C1-O2-C3-O4 68°; O2-C3-O4-C5 88°; C3-O4-C5-O6 5°; O4-C5-C7-C8 -17°; C7-C8-C9-C10 138°	5.76

## COCOC(=O)/C=C/c1ccc(N)cc1

conformer	shape	relative energy (kJ/mol)
1	C1-O2-C3-O4 67°; O2-C3-O4-C5 87°; C3-O4-C5-O6 4°; O4-C5-C7-C8 -179°; C7-C8-C9-C10 1°	0.00
2	C1-O2-C3-O4 71°; O2-C3-O4-C5 -180°; C3-O4-C5-O6 0°; O4-C5-C7-C8 -179°; C7-C8-C9-C10 3°	1.22
3	C1-O2-C3-O4 67°; O2-C3-O4-C5 87°; C3-O4-C5-O6 5°; O4-C5-C7-C8 2°; C7-C8-C9-C10 -177°	2.15
4	C1-O2-C3-O4 71°; O2-C3-O4-C5 -177°; C3-O4-C5-O6 0°; O4-C5-C7-C8 2°; C7-C8-C9-C10 -178°	3.18

## COc1ccc(/C=C\C(=O)OCC(C)=O)cc1

conformer	shape	relative energy (kJ/mol)
1	C1-O2-C3-C4 180°; C5-C6-C7-C8 -148°; C7-C8-C9-O10 -158°; C8-C9-O11-C12 -179°; C9-O11-C12-C13 71°	0.00
2	C1-O2-C3-C4 -1°; C5-C6-C7-C8 -149°; C7-C8-C9-O10 -159°; C8-C9-O11-C12 -178°; C9-O11-C12-C13 71°	0.49
3	C1-O2-C3-C4 -180°; C5-C6-C7-C8 -150°; C7-C8-C9-O10 33°; C8-C9-O11-C12 176°; C9-O11-C12-C13 -68°	0.65
4	C1-O2-C3-C4 179°; C5-C6-C7-C8 -151°; C7-C8-C9-O10 30°; C8-C9-O11-C12 174°; C9-O11-C12-C13 -68°	0.72